Bond strengths, computed (gas phase, 298.15 K, from a machine-learned potential, ±0.5 kcal/mol)

C=CC(CN)OCC=Cc1ccc(Cl)cc1

{"bond": "C-C", "radicals_formed": "[CH]=CCOC(C=C)CN + Clc1cc[c]cc1", "bond_dissociation_enthalpy_kcal_per_mol": 117.8}
{"bond": "C-H", "radicals_formed": "C=CC(CN)OCC=Cc1c[c]c(Cl)cc1 + [H]", "bond_dissociation_enthalpy_kcal_per_mol": 114.4}
{"bond": "C-H", "radicals_formed": "C=CC(CN)OCC=Cc1[c]cc(Cl)cc1 + [H]", "bond_dissociation_enthalpy_kcal_per_mol": 112.5}
{"bond": "C-H", "radicals_formed": "[CH]=CC(CN)OCC=Cc1ccc(Cl)cc1 + [H]", "bond_dissociation_enthalpy_kcal_per_mol": 111.3}
{"bond": "C-H", "radicals_formed": "C=CC(CN)OC[C]=Cc1ccc(Cl)cc1 + [H]", "bond_dissociation_enthalpy_kcal_per_mol": 109.4}
{"bond": "C-H", "radicals_formed": "C=[C]C(CN)OCC=Cc1ccc(Cl)cc1 + [H]", "bond_dissociation_enthalpy_kcal_per_mol": 109.3}
{"bond": "C-H", "radicals_formed": "C=CC(CN)OCC=[C]c1ccc(Cl)cc1 + [H]", "bond_dissociation_enthalpy_kcal_per_mol": 104.8}
{"bond": "N-H", "radicals_formed": "C=CC(C[NH])OCC=Cc1ccc(Cl)cc1 + [H]", "bond_dissociation_enthalpy_kcal_per_mol": 101.1}
{"bond": "C-C", "radicals_formed": "[CH]=C + NC[CH]OCC=Cc1ccc(Cl)cc1", "bond_dissociation_enthalpy_kcal_per_mol": 98.8}
{"bond": "C-C", "radicals_formed": "[CH2]OC(C=C)CN + [CH]=Cc1ccc(Cl)cc1", "bond_dissociation_enthalpy_kcal_per_mol": 98.3}
{"bond": "C-Cl", "radicals_formed": "C=CC(CN)OCC=Cc1cc[c]cc1 + [Cl]", "bond_dissociation_enthalpy_kcal_per_mol": 97.2}
{"bond": "C-H", "radicals_formed": "C=CC([CH]N)OCC=Cc1ccc(Cl)cc1 + [H]", "bond_dissociation_enthalpy_kcal_per_mol": 92.4}
{"bond": "C-N", "radicals_formed": "[CH2]C(C=C)OCC=Cc1ccc(Cl)cc1 + [NH2]", "bond_dissociation_enthalpy_kcal_per_mol": 87.7}
{"bond": "C-H", "radicals_formed": "C=C[C](CN)OCC=Cc1ccc(Cl)cc1 + [H]", "bond_dissociation_enthalpy_kcal_per_mol": 85.0}
{"bond": "C-H", "radicals_formed": "C=CC(CN)O[CH]C=Cc1ccc(Cl)cc1 + [H]", "bond_dissociation_enthalpy_kcal_per_mol": 76.3}
{"bond": "C-O", "radicals_formed": "C=C[CH]CN + [O]CC=Cc1ccc(Cl)cc1", "bond_dissociation_enthalpy_kcal_per_mol": 75.4}
{"bond": "C-O", "radicals_formed": "C=CC([O])CN + [CH2]C=Cc1ccc(Cl)cc1", "bond_dissociation_enthalpy_kcal_per_mol": 67.1}
{"bond": "C-C", "radicals_formed": "C=C[CH]OCC=Cc1ccc(Cl)cc1 + [CH2]N", "bond_dissociation_enthalpy_kcal_per_mol": 66.3}

C=CC(CO)OCC=CC=O

{"bond": "C-H", "radicals_formed": "[CH]=CC(CO)OCC=CC=O + [H]", "bond_dissociation_enthalpy_kcal_per_mol": 111.3}
{"bond": "C-H", "radicals_formed": "C=CC(CO)OCC=[C]C=O + [H]", "bond_dissociation_enthalpy_kcal_per_mol": 109.9}
{"bond": "C-H", "radicals_formed": "C=[C]C(CO)OCC=CC=O + [H]", "bond_dissociation_enthalpy_kcal_per_mol": 109.7}
{"bond": "C-H", "radicals_formed": "C=CC(CO)OC[C]=CC=O + [H]", "bond_dissociation_enthalpy_kcal_per_mol": 109.3}
{"bond": "O-H", "radicals_formed": "C=CC(C[O])OCC=CC=O + [H]", "bond_dissociation_enthalpy_kcal_per_mol": 107.0}
{"bond": "C-C", "radicals_formed": "[CH2]OC(C=C)CO + [CH]=CC=O", "bond_dissociation_enthalpy_kcal_per_mol": 99.1}
{"bond": "C-C", "radicals_formed": "[CH]=C + O=CC=CCO[CH]CO", "bond_dissociation_enthalpy_kcal_per_mol": 98.5}
{"bond": "C-C", "radicals_formed": "[CH]=CCOC(C=C)CO + [CH]=O", "bond_dissociation_enthalpy_kcal_per_mol": 97.7}
{"bond": "C-O", "radicals_formed": "[CH2]C(C=C)OCC=CC=O + [OH]", "bond_dissociation_enthalpy_kcal_per_mol": 96.1}
{"bond": "C-H", "radicals_formed": "C=CC([CH]O)OCC=CC=O + [H]", "bond_dissociation_enthalpy_kcal_per_mol": 95.6}
{"bond": "C-H", "radicals_formed": "C=CC(CO)OCC=C[C]=O + [H]", "bond_dissociation_enthalpy_kcal_per_mol": 90.1}
{"bond": "C-H", "radicals_formed": "C=C[C](CO)OCC=CC=O + [H]", "bond_dissociation_enthalpy_kcal_per_mol": 83.8}
{"bond": "C-H", "radicals_formed": "C=CC(CO)O[CH]C=CC=O + [H]", "bond_dissociation_enthalpy_kcal_per_mol": 77.1}
{"bond": "C-O", "radicals_formed": "C=C[CH]CO + [O]CC=CC=O", "bond_dissociation_enthalpy_kcal_per_mol": 75.8}
{"bond": "C-C", "radicals_formed": "C=C[CH]OCC=CC=O + [CH2]O", "bond_dissociation_enthalpy_kcal_per_mol": 70.9}
{"bond": "C-O", "radicals_formed": "C=CC([O])CO + [CH2]C=CC=O", "bond_dissociation_enthalpy_kcal_per_mol": 69.1}

C=CC(CO)OCC=CP(C)C

{"bond": "C-H", "radicals_formed": "[CH]=CC(CO)OCC=CP(C)C + [H]", "bond_dissociation_enthalpy_kcal_per_mol": 111.2}
{"bond": "C-H", "radicals_formed": "C=[C]C(CO)OCC=CP(C)C + [H]", "bond_dissociation_enthalpy_kcal_per_mol": 109.5}
{"bond": "C-H", "radicals_formed": "C=CC(CO)OC[C]=CP(C)C + [H]", "bond_dissociation_enthalpy_kcal_per_mol": 108.4}
{"bond": "O-H", "radicals_formed": "C=CC(C[O])OCC=CP(C)C + [H]", "bond_dissociation_enthalpy_kcal_per_mol": 107.8}
{"bond": "C-H", "radicals_formed": "C=CC(CO)OCC=[C]P(C)C + [H]", "bond_dissociation_enthalpy_kcal_per_mol": 101.9}
{"bond": "C-H", "radicals_formed": "[CH2]P(C)C=CCOC(C=C)CO + [H]", "bond_dissociation_enthalpy_kcal_per_mol": 98.4}
{"bond": "C-C", "radicals_formed": "[CH]=C + CP(C)C=CCO[CH]CO", "bond_dissociation_enthalpy_kcal_per_mol": 98.4}
{"bond": "C-O", "radicals_formed": "[CH2]C(C=C)OCC=CP(C)C + [OH]", "bond_dissociation_enthalpy_kcal_per_mol": 96.9}
{"bond": "C-C", "radicals_formed": "[CH2]OC(C=C)CO + [CH]=CP(C)C", "bond_dissociation_enthalpy_kcal_per_mol": 96.8}
{"bond": "C-H", "radicals_formed": "C=CC([CH]O)OCC=CP(C)C + [H]", "bond_dissociation_enthalpy_kcal_per_mol": 95.5}
{"bond": "C-P", "radicals_formed": "[CH]=CCOC(C=C)CO + C[P]C", "bond_dissociation_enthalpy_kcal_per_mol": 85.2}
{"bond": "C-H", "radicals_formed": "C=C[C](CO)OCC=CP(C)C + [H]", "bond_dissociation_enthalpy_kcal_per_mol": 84.8}
{"bond": "C-H", "radicals_formed": "C=CC(CO)O[CH]C=CP(C)C + [H]", "bond_dissociation_enthalpy_kcal_per_mol": 80.1}
{"bond": "C-O", "radicals_formed": "C=C[CH]CO + CP(C)C=CC[O]", "bond_dissociation_enthalpy_kcal_per_mol": 76.2}
{"bond": "C-O", "radicals_formed": "C=CC([O])CO + [CH2]C=CP(C)C", "bond_dissociation_enthalpy_kcal_per_mol": 71.9}
{"bond": "C-C", "radicals_formed": "C=C[CH]OCC=CP(C)C + [CH2]O", "bond_dissociation_enthalpy_kcal_per_mol": 71.4}
{"bond": "C-P", "radicals_formed": "C=CC(CO)OCC=C[P]C + [CH3]", "bond_dissociation_enthalpy_kcal_per_mol": 70.1}

C=CC(COC)OCC=CCF

{"bond": "C-H", "radicals_formed": "[CH]=CC(COC)OCC=CCF + [H]", "bond_dissociation_enthalpy_kcal_per_mol": 111.0}
{"bond": "C-H", "radicals_formed": "C=CC(COC)OCC=[C]CF + [H]", "bond_dissociation_enthalpy_kcal_per_mol": 110.3}
{"bond": "C-H", "radicals_formed": "C=CC(COC)OC[C]=CCF + [H]", "bond_dissociation_enthalpy_kcal_per_mol": 110.1}
{"bond": "C-H", "radicals_formed": "C=[C]C(COC)OCC=CCF + [H]", "bond_dissociation_enthalpy_kcal_per_mol": 109.2}
{"bond": "C-C", "radicals_formed": "[CH]=CCOC(C=C)COC + [CH2]F", "bond_dissociation_enthalpy_kcal_per_mol": 102.5}
{"bond": "C-C", "radicals_formed": "[CH2]OC(C=C)COC + [CH]=CCF", "bond_dissociation_enthalpy_kcal_per_mol": 98.4}
{"bond": "C-F", "radicals_formed": "[CH2]C=CCOC(C=C)COC + [F]", "bond_dissociation_enthalpy_kcal_per_mol": 97.7}
{"bond": "C-H", "radicals_formed": "[CH2]OCC(C=C)OCC=CCF + [H]", "bond_dissociation_enthalpy_kcal_per_mol": 96.2}
{"bond": "C-C", "radicals_formed": "[CH]=C + COC[CH]OCC=CCF", "bond_dissociation_enthalpy_kcal_per_mol": 95.0}
{"bond": "C-H", "radicals_formed": "C=CC([CH]OC)OCC=CCF + [H]", "bond_dissociation_enthalpy_kcal_per_mol": 94.8}
{"bond": "C-O", "radicals_formed": "[CH2]C(C=C)OCC=CCF + C[O]", "bond_dissociation_enthalpy_kcal_per_mol": 85.2}
{"bond": "C-H", "radicals_formed": "C=CC(COC)OCC=C[CH]F + [H]", "bond_dissociation_enthalpy_kcal_per_mol": 84.4}
{"bond": "C-O", "radicals_formed": "C=CC(C[O])OCC=CCF + [CH3]", "bond_dissociation_enthalpy_kcal_per_mol": 82.4}
{"bond": "C-H", "radicals_formed": "C=C[C](COC)OCC=CCF + [H]", "bond_dissociation_enthalpy_kcal_per_mol": 81.8}
{"bond": "C-H", "radicals_formed": "C=CC(COC)O[CH]C=CCF + [H]", "bond_dissociation_enthalpy_kcal_per_mol": 80.5}
{"bond": "C-O", "radicals_formed": "C=C[CH]COC + [O]CC=CCF", "bond_dissociation_enthalpy_kcal_per_mol": 71.9}
{"bond": "C-O", "radicals_formed": "C=CC([O])COC + [CH2]C=CCF", "bond_dissociation_enthalpy_kcal_per_mol": 70.1}
{"bond": "C-C", "radicals_formed": "C=C[CH]OCC=CCF + [CH2]OC", "bond_dissociation_enthalpy_kcal_per_mol": 67.4}

C=CC(Cc1ccccc1)OCC=CC(C)C

{"bond": "C-H", "radicals_formed": "C=CC(Cc1cc[c]cc1)OCC=CC(C)C + [H]", "bond_dissociation_enthalpy_kcal_per_mol": 112.8}
{"bond": "C-H", "radicals_formed": "C=CC(Cc1c[c]ccc1)OCC=CC(C)C + [H]", "bond_dissociation_enthalpy_kcal_per_mol": 112.4}
{"bond": "C-H", "radicals_formed": "C=CC(Cc1[c]cccc1)OCC=CC(C)C + [H]", "bond_dissociation_enthalpy_kcal_per_mol": 112.4}
{"bond": "C-H", "radicals_formed": "[CH]=CC(Cc1ccccc1)OCC=CC(C)C + [H]", "bond_dissociation_enthalpy_kcal_per_mol": 111.0}
{"bond": "C-H", "radicals_formed": "C=[C]C(Cc1ccccc1)OCC=CC(C)C + [H]", "bond_dissociation_enthalpy_kcal_per_mol": 109.6}
{"bond": "C-H", "radicals_formed": "C=CC(Cc1ccccc1)OC[C]=CC(C)C + [H]", "bond_dissociation_enthalpy_kcal_per_mol": 109.6}
{"bond": "C-H", "radicals_formed": "C=CC(Cc1ccccc1)OCC=[C]C(C)C + [H]", "bond_dissociation_enthalpy_kcal_per_mol": 108.0}
{"bond": "C-C", "radicals_formed": "[CH2]C(C=C)OCC=CC(C)C + [c]1ccccc1", "bond_dissociation_enthalpy_kcal_per_mol": 105.7}
{"bond": "C-H", "radicals_formed": "[CH2]C(C)C=CCOC(C=C)Cc1ccccc1 + [H]", "bond_dissociation_enthalpy_kcal_per_mol": 102.0}
{"bond": "C-C", "radicals_formed": "[CH]=CCOC(C=C)Cc1ccccc1 + C[CH]C", "bond_dissociation_enthalpy_kcal_per_mol": 100.7}
{"bond": "C-C", "radicals_formed": "[CH2]OC(C=C)Cc1ccccc1 + [CH]=CC(C)C", "bond_dissociation_enthalpy_kcal_per_mol": 99.4}
{"bond": "C-C", "radicals_formed": "[CH]=C + CC(C)C=CCO[CH]Cc1ccccc1", "bond_dissociation_enthalpy_kcal_per_mol": 97.3}
{"bond": "C-H", "radicals_formed": "C=CC([CH]c1ccccc1)OCC=CC(C)C + [H]", "bond_dissociation_enthalpy_kcal_per_mol": 92.2}
{"bond": "C-H", "radicals_formed": "C=CC(Cc1ccccc1)O[CH]C=CC(C)C + [H]", "bond_dissociation_enthalpy_kcal_per_mol": 83.2}
{"bond": "C-H", "radicals_formed": "C=C[C](Cc1ccccc1)OCC=CC(C)C + [H]", "bond_dissociation_enthalpy_kcal_per_mol": 83.1}
{"bond": "C-H", "radicals_formed": "C=CC(Cc1ccccc1)OCC=C[C](C)C + [H]", "bond_dissociation_enthalpy_kcal_per_mol": 83.0}
{"bond": "C-C", "radicals_formed": "C=CC(Cc1ccccc1)OCC=C[CH]C + [CH3]", "bond_dissociation_enthalpy_kcal_per_mol": 75.7}
{"bond": "C-O", "radicals_formed": "C=C[CH]Cc1ccccc1 + CC(C)C=CC[O]", "bond_dissociation_enthalpy_kcal_per_mol": 75.1}
{"bond": "C-O", "radicals_formed": "C=CC([O])Cc1ccccc1 + [CH2]C=CC(C)C", "bond_dissociation_enthalpy_kcal_per_mol": 73.8}
{"bond": "C-C", "radicals_formed": "C=C[CH]OCC=CC(C)C + [CH2]c1ccccc1", "bond_dissociation_enthalpy_kcal_per_mol": 62.2}

C=CC(Cl)OCC=CSC

{"bond": "C-H", "radicals_formed": "[CH]=CC(Cl)OCC=CSC + [H]", "bond_dissociation_enthalpy_kcal_per_mol": 112.3}
{"bond": "C-H", "radicals_formed": "C=[C]C(Cl)OCC=CSC + [H]", "bond_dissociation_enthalpy_kcal_per_mol": 109.9}
{"bond": "C-H", "radicals_formed": "C=CC(Cl)OC[C]=CSC + [H]", "bond_dissociation_enthalpy_kcal_per_mol": 109.8}
{"bond": "C-H", "radicals_formed": "C=CC(Cl)OCC=[C]SC + [H]", "bond_dissociation_enthalpy_kcal_per_mol": 102.7}
{"bond": "C-C", "radicals_formed": "[CH2]OC(Cl)C=C + [CH]=CSC", "bond_dissociation_enthalpy_kcal_per_mol": 100.4}
{"bond": "C-C", "radicals_formed": "[CH]=C + CSC=CCO[CH]Cl", "bond_dissociation_enthalpy_kcal_per_mol": 99.1}
{"bond": "C-H", "radicals_formed": "[CH2]SC=CCOC(Cl)C=C + [H]", "bond_dissociation_enthalpy_kcal_per_mol": 94.2}
{"bond": "C-S", "radicals_formed": "[CH]=CCOC(Cl)C=C + C[S]", "bond_dissociation_enthalpy_kcal_per_mol": 86.0}
{"bond": "C-H", "radicals_formed": "C=C[C](Cl)OCC=CSC + [H]", "bond_dissociation_enthalpy_kcal_per_mol": 84.5}
{"bond": "C-H", "radicals_formed": "C=CC(Cl)O[CH]C=CSC + [H]", "bond_dissociation_enthalpy_kcal_per_mol": 80.9}
{"bond": "C-O", "radicals_formed": "C=C[CH]Cl + CSC=CC[O]", "bond_dissociation_enthalpy_kcal_per_mol": 74.1}
{"bond": "C-O", "radicals_formed": "C=CC([O])Cl + [CH2]C=CSC", "bond_dissociation_enthalpy_kcal_per_mol": 70.4}
{"bond": "C-Cl", "radicals_formed": "C=C[CH]OCC=CSC + [Cl]", "bond_dissociation_enthalpy_kcal_per_mol": 69.8}
{"bond": "C-S", "radicals_formed": "C=CC(Cl)OCC=C[S] + [CH3]", "bond_dissociation_enthalpy_kcal_per_mol": 68.1}

C=CC(Cl)OCC=Cc1ccc(C(F)(F)F)cc1

{"bond": "C-C", "radicals_formed": "[CH]=CCOC(Cl)C=C + FC(F)(F)c1cc[c]cc1", "bond_dissociation_enthalpy_kcal_per_mol": 117.8}
{"bond": "C-F", "radicals_formed": "C=CC(Cl)OCC=Cc1ccc([C](F)F)cc1 + [F]", "bond_dissociation_enthalpy_kcal_per_mol": 117.3}
{"bond": "C-H", "radicals_formed": "C=CC(Cl)OCC=Cc1c[c]c(C(F)(F)F)cc1 + [H]", "bond_dissociation_enthalpy_kcal_per_mol": 114.1}
{"bond": "C-H", "radicals_formed": "C=CC(Cl)OCC=Cc1[c]cc(C(F)(F)F)cc1 + [H]", "bond_dissociation_enthalpy_kcal_per_mol": 112.7}
{"bond": "C-H", "radicals_formed": "[CH]=CC(Cl)OCC=Cc1ccc(C(F)(F)F)cc1 + [H]", "bond_dissociation_enthalpy_kcal_per_mol": 111.8}
{"bond": "C-C", "radicals_formed": "C=CC(Cl)OCC=Cc1cc[c]cc1 + F[C](F)F", "bond_dissociation_enthalpy_kcal_per_mol": 110.6}
{"bond": "C-H", "radicals_formed": "C=[C]C(Cl)OCC=Cc1ccc(C(F)(F)F)cc1 + [H]", "bond_dissociation_enthalpy_kcal_per_mol": 110.6}
{"bond": "C-H", "radicals_formed": "C=CC(Cl)OC[C]=Cc1ccc(C(F)(F)F)cc1 + [H]", "bond_dissociation_enthalpy_kcal_per_mol": 109.5}
{"bond": "C-H", "radicals_formed": "C=CC(Cl)OCC=[C]c1ccc(C(F)(F)F)cc1 + [H]", "bond_dissociation_enthalpy_kcal_per_mol": 104.2}
{"bond": "C-C", "radicals_formed": "[CH2]OC(Cl)C=C + [CH]=Cc1ccc(C(F)(F)F)cc1", "bond_dissociation_enthalpy_kcal_per_mol": 100.0}
{"bond": "C-C", "radicals_formed": "[CH]=C + FC(F)(F)c1ccc(C=CCO[CH]Cl)cc1", "bond_dissociation_enthalpy_kcal_per_mol": 99.2}
{"bond": "C-H", "radicals_formed": "C=C[C](Cl)OCC=Cc1ccc(C(F)(F)F)cc1 + [H]", "bond_dissociation_enthalpy_kcal_per_mol": 84.5}
{"bond": "C-H", "radicals_formed": "C=CC(Cl)O[CH]C=Cc1ccc(C(F)(F)F)cc1 + [H]", "bond_dissociation_enthalpy_kcal_per_mol": 79.3}
{"bond": "C-O", "radicals_formed": "C=C[CH]Cl + [O]CC=Cc1ccc(C(F)(F)F)cc1", "bond_dissociation_enthalpy_kcal_per_mol": 74.0}
{"bond": "C-Cl", "radicals_formed": "C=C[CH]OCC=Cc1ccc(C(F)(F)F)cc1 + [Cl]", "bond_dissociation_enthalpy_kcal_per_mol": 69.7}
{"bond": "C-O", "radicals_formed": "C=CC([O])Cl + [CH2]C=Cc1ccc(C(F)(F)F)cc1", "bond_dissociation_enthalpy_kcal_per_mol": 68.9}

C=CC(F)OCC=CCCl

{"bond": "C-H", "radicals_formed": "[CH]=CC(F)OCC=CCCl + [H]", "bond_dissociation_enthalpy_kcal_per_mol": 111.9}
{"bond": "C-H", "radicals_formed": "C=[C]C(F)OCC=CCCl + [H]", "bond_dissociation_enthalpy_kcal_per_mol": 111.8}
{"bond": "C-H", "radicals_formed": "C=CC(F)OCC=[C]CCl + [H]", "bond_dissociation_enthalpy_kcal_per_mol": 110.9}
{"bond": "C-H", "radicals_formed": "C=CC(F)OC[C]=CCCl + [H]", "bond_dissociation_enthalpy_kcal_per_mol": 110.0}
{"bond": "C-F", "radicals_formed": "C=C[CH]OCC=CCCl + [F]", "bond_dissociation_enthalpy_kcal_per_mol": 102.3}
{"bond": "C-C", "radicals_formed": "[CH]=C + F[CH]OCC=CCCl", "bond_dissociation_enthalpy_kcal_per_mol": 102.2}
{"bond": "C-C", "radicals_formed": "[CH2]OC(F)C=C + [CH]=CCCl", "bond_dissociation_enthalpy_kcal_per_mol": 100.1}
{"bond": "C-C", "radicals_formed": "[CH]=CCOC(F)C=C + [CH2]Cl", "bond_dissociation_enthalpy_kcal_per_mol": 99.8}
{"bond": "C-H", "radicals_formed": "C=C[C](F)OCC=CCCl + [H]", "bond_dissociation_enthalpy_kcal_per_mol": 87.9}
{"bond": "C-H", "radicals_formed": "C=CC(F)OCC=C[CH]Cl + [H]", "bond_dissociation_enthalpy_kcal_per_mol": 84.5}
{"bond": "C-H", "radicals_formed": "C=CC(F)O[CH]C=CCCl + [H]", "bond_dissociation_enthalpy_kcal_per_mol": 82.3}
{"bond": "C-O", "radicals_formed": "C=C[CH]F + [O]CC=CCCl", "bond_dissociation_enthalpy_kcal_per_mol": 79.8}
{"bond": "C-O", "radicals_formed": "C=CC([O])F + [CH2]C=CCCl", "bond_dissociation_enthalpy_kcal_per_mol": 70.4}
{"bond": "C-Cl", "radicals_formed": "[CH2]C=CCOC(F)C=C + [Cl]", "bond_dissociation_enthalpy_kcal_per_mol": 69.5}